## Conformers, calculated (isolated molecules, atoms numbered as in the SMILES, hydrogens last, ±0.4 kJ/mol)

### CC[C@H](C)CCC(C)C

conformer	shape	relative energy (kJ/mol)
1	C1-C2-C3-C4 -63°; C2-C3-C5-C6 -173°; C3-C5-C6-C7 169°; C5-C6-C7-C8 62°	0.0
2	C1-C2-C3-C4 -173°; C2-C3-C5-C6 -178°; C3-C5-C6-C7 169°; C5-C6-C7-C8 62°	0.3
3	C1-C2-C3-C4 67°; C2-C3-C5-C6 -57°; C3-C5-C6-C7 -171°; C5-C6-C7-C8 -63°	0.9
4	C1-C2-C3-C4 -177°; C2-C3-C5-C6 58°; C3-C5-C6-C7 174°; C5-C6-C7-C8 63°	1.4
5	C1-C2-C3-C4 -59°; C2-C3-C5-C6 -64°; C3-C5-C6-C7 -179°; C5-C6-C7-C8 -173°	1.6

### CC[C@H](C)CCC(F)(F)F

conformer	shape	relative energy (kJ/mol)
1	C1-C2-C3-C4 -63°; C2-C3-C5-C6 -173°; C3-C5-C6-C7 174°; C5-C6-C7-F8 60°	0.0
2	C1-C2-C3-C4 -173°; C2-C3-C5-C6 -178°; C3-C5-C6-C7 174°; C5-C6-C7-F8 -61°	0.2
3	C1-C2-C3-C4 -58°; C2-C3-C5-C6 -63°; C3-C5-C6-C7 -173°; C5-C6-C7-F8 180°	0.6
4	C1-C2-C3-C4 -178°; C2-C3-C5-C6 60°; C3-C5-C6-C7 179°; C5-C6-C7-F8 -60°	0.8
5	C1-C2-C3-C4 67°; C2-C3-C5-C6 -57°; C3-C5-C6-C7 -175°; C5-C6-C7-F8 180°	1.1

### CC[C@H](C)CCS(C)(=O)=O

conformer	shape	relative energy (kJ/mol)
1	C1-C2-C3-C4 -178°; C2-C3-C5-C6 59°; C3-C5-C6-S7 179°; C5-C6-S7-C8 -180°	0.0
2	C1-C2-C3-C4 -62°; C2-C3-C5-C6 -174°; C3-C5-C6-S7 169°; C5-C6-S7-C8 64°	0.0
3	C1-C2-C3-C4 67°; C2-C3-C5-C6 -57°; C3-C5-C6-S7 -175°; C5-C6-S7-C8 179°	0.8
4	C1-C2-C3-C4 -179°; C2-C3-C5-C6 59°; C3-C5-C6-S7 176°; C5-C6-S7-C8 67°	0.8
5	C1-C2-C3-C4 -65°; C2-C3-C5-C6 64°; C3-C5-C6-S7 -176°; C5-C6-S7-C8 -66°	2.3